Computed conformers (isolated molecules, atoms numbered as in the SMILES, hydrogens last, ±0.004 eV)

CCN(C)[C@@H]1CC[C@@H]([C@@H](CO)NO)c2ncc(Cl)cc21

conformer: shape | relative energy (eV)
- 1: C1-C2-N3-C4 -67°; C2-N3-C5-C6 -85°; C7-C8-C9-C10 170°; C8-C9-C10-O11 55°; C9-C10-O11-H38 -77°; hydrogen bond O11-H···N15 2.01 Å | 0.000
- 2: C1-C2-N3-C4 78°; C2-N3-C5-C6 97°; C7-C8-C9-C10 168°; C8-C9-C10-O11 58°; C9-C10-O11-H38 -77°; hydrogen bond O11-H···N15 1.99 Å | 0.063
- 3: C1-C2-N3-C4 68°; C2-N3-C5-C6 -70°; C7-C8-C9-C10 -148°; C8-C9-C10-O11 169°; C9-C10-O11-H38 -81° | 0.087
- 4: C1-C2-N3-C4 -76°; C2-N3-C5-C6 57°; C7-C8-C9-C10 -160°; C8-C9-C10-O11 -105°; C9-C10-O11-H38 63°; hydrogen bond O11-H···N15 1.95 Å | 0.089
- 5: C1-C2-N3-C4 67°; C2-N3-C5-C6 -70°; C7-C8-C9-C10 -163°; C8-C9-C10-O11 -72°; C9-C10-O11-H38 70°; hydrogen bond O11-H···N15 1.95 Å | 0.108

CCN(C)[C@@H]1CC[C@@H]([C@H](CO)NO)c2ncc(Cl)cc21

- 1: C1-C2-N3-C4 65°; C2-N3-C5-C6 -71°; C7-C8-C9-C10 -37°; C8-C9-C10-O11 -177°; C9-C10-O11-H38 31°; hydrogen bond N12-H···N15 2.12 Å | 0.000
- 2: C1-C2-N3-C4 -75°; C2-N3-C5-C6 58°; C7-C8-C9-C10 61°; C8-C9-C10-O11 171°; C9-C10-O11-H38 -66° | 0.069
- 3: C1-C2-N3-C4 -69°; C2-N3-C5-C6 -89°; C7-C8-C9-C10 -37°; C8-C9-C10-O11 -178°; C9-C10-O11-H38 32°; hydrogen bond N12-H···N15 2.12 Å | 0.086
- 4: C1-C2-N3-C4 66°; C2-N3-C5-C6 -77°; C7-C8-C9-C10 -65°; C8-C9-C10-O11 175°; C9-C10-O11-H38 -75°; hydrogen bond O13-H···N15 1.97 Å | 0.142
- 5: C1-C2-N3-C4 169°; C2-N3-C5-C6 -72°; C7-C8-C9-C10 74°; C8-C9-C10-O11 -53°; C9-C10-O11-H38 -52°; hydrogen bond O11-H···O13 2.06 Å | 0.192

CCN(C)[C@@H]1CC[C@H]([C@H](CO)NO)c2ncc(Cl)cc21

- 1: C1-C2-N3-C4 -77°; C2-N3-C5-C6 55°; C7-C8-C9-C10 75°; C8-C9-C10-O11 174°; C9-C10-O11-H38 42° | 0.000
- 2: C1-C2-N3-C4 -68°; C2-N3-C5-C6 -88°; C7-C8-C9-C10 51°; C8-C9-C10-O11 -79°; C9-C10-O11-H38 -31° | 0.072
- 3: C1-C2-N3-C4 -72°; C2-N3-C5-C6 59°; C7-C8-C9-C10 56°; C8-C9-C10-O11 173°; C9-C10-O11-H38 173°; hydrogen bond O13-H···O11 2.05 Å | 0.097
- 4: C1-C2-N3-C4 62°; C2-N3-C5-C6 -36°; C7-C8-C9-C10 58°; C8-C9-C10-O11 155°; C9-C10-O11-H38 50°; hydrogen bond O11-H···O13 2.03 Å; hydrogen bond N12-H···N15 2.17 Å | 0.131
- 5: C1-C2-N3-C4 69°; C2-N3-C5-C6 82°; C7-C8-C9-C10 162°; C8-C9-C10-O11 73°; C9-C10-O11-H38 -69°; hydrogen bond O11-H···N15 1.93 Å | 0.133